## Computed geometry (gas phase, Å, at the energy minimum)

### CCC[P@@](C)N1[C@H](F)SC[C@]1(C(N)=O)C(=O)C[Si](C)(C)C, C13H26FN2O2PSSi

Rotational constants (GHz): 0.303, 0.194, 0.157

47
CCC[P@@](C)N1[C@H](F)SC[C@]1(C(N)=O)C(=O)C[Si](C)(C)C C13H26FN2O2PSSi
C 5.0070 1.5175 -1.1218
C 3.9117 0.9305 -0.2423
C 2.5529 1.5772 -0.5106
P 1.2182 0.7703 0.4747
C 1.6599 1.4115 2.1304
N -0.1501 1.7091 -0.0210
C -0.2186 3.1241 0.0640
F -0.2464 3.5585 1.3932
S -1.7241 3.6297 -0.7722
C -2.5120 2.1410 -0.1130
C -1.4358 1.0483 -0.2433
C -1.5563 0.4663 -1.6690
N -0.4462 0.5348 -2.4312
O -2.6031 -0.0141 -2.0688
C -1.7523 0.0249 0.8906
O -1.2459 0.2251 1.9745
C -2.6852 -1.1039 0.6545
Si -1.7779 -2.7571 0.3851
C -3.1142 -4.0520 0.2471
C -0.7503 -2.7251 -1.1684
C -0.6890 -3.0707 1.8630
H 5.9696 1.0503 -0.9194
H 4.7776 1.3707 -2.1776
H 5.1105 2.5888 -0.9493
H 4.1788 1.0644 0.8074
H 3.8382 -0.1463 -0.4099
H 2.6123 2.6493 -0.3005
H 2.3159 1.4657 -1.5734
H 1.8953 2.4746 2.1213
H 0.8261 1.2293 2.8022
H 2.5266 0.8516 2.4831
H 0.6448 3.6107 -0.3837
H -2.7632 2.3045 0.9330
H -3.3976 1.8906 -0.6886
H -0.5365 0.2666 -3.3945
H 0.3134 1.1206 -2.1428
H -3.3449 -0.9287 -0.1912
H -3.2569 -1.2486 1.5730
H -3.7350 -4.0789 1.1435
H -3.7630 -3.8542 -0.6070
H -2.6785 -5.0433 0.1131
H -1.3584 -2.4886 -2.0421
H 0.0500 -1.9870 -1.0975
H -0.2900 -3.7029 -1.3238
H -1.2661 -3.0829 2.7885
H 0.0682 -2.2909 1.9538
H -0.1798 -4.0314 1.7675

### CCC[P@@](C)c1ccc(OC(=O)[C@H]2CSC[C@H](S(N)(=O)=O)C2)[nH]1, C14H23N2O4PS2

Rotational constants (GHz): 0.458, 0.079, 0.074

46
CCC[P@@](C)c1ccc(OC(=O)[C@H]2CSC[C@H](S(N)(=O)=O)C2)[nH]1 C14H23N2O4PS2
C 2.4189 4.7814 -2.6666
C 1.7282 3.4251 -2.7127
C 0.2263 3.5213 -2.9755
P -0.7082 4.3600 -1.6146
C -2.4142 3.9615 -2.1787
C -0.4893 3.1522 -0.2982
C -0.0572 3.3728 0.9934
C -0.0030 2.1283 1.6742
C -0.4049 1.1907 0.7594
O -0.5157 -0.1558 1.0100
C -0.8053 -1.0471 0.0386
O -1.0235 -0.7553 -1.1111
C -0.8222 -2.4469 0.6028
C -1.2273 -3.4383 -0.4782
S -1.4320 -5.0985 0.1948
C 0.2387 -5.2869 0.8418
C 0.6729 -4.1763 1.7931
S -0.1356 -4.3187 3.3882
N 0.8664 -3.4127 4.3351
O -1.3962 -3.6463 3.3771
O -0.0186 -5.6859 3.7868
C 0.5542 -2.7725 1.2012
N -0.7028 1.7912 -0.4220
H 2.2770 5.3195 -3.6047
H 2.0181 5.4017 -1.8661
H 3.4896 4.6684 -2.5030
H 1.8922 2.8963 -1.7705
H 2.1810 2.8130 -3.4953
H 0.0417 4.0997 -3.8856
H -0.1920 2.5246 -3.1460
H -2.6346 4.5432 -3.0738
H -2.5485 2.9037 -2.4098
H -3.1230 4.2477 -1.4036
H 0.1908 4.3390 1.3980
H 0.2800 1.9335 2.6927
H -1.5604 -2.4643 1.4062
H -2.1846 -3.1623 -0.9147
H -0.4907 -3.4529 -1.2834
H 0.9441 -5.3066 0.0084
H 0.2757 -6.2509 1.3447
H 1.7197 -4.3505 2.0539
H 0.3394 -2.7004 4.8201
H 1.3955 -3.9954 4.9683
H 0.8141 -2.0350 1.9588
H 1.3048 -2.6961 0.4085
H -0.9796 1.2810 -1.2418

### CCC[P@@](C)c1nsnc1[C@@H](C)c1ccccc1[Si](C)(C)C, C17H27N2PSSi

Rotational constants (GHz): 0.280, 0.194, 0.167

49
CCC[P@@](C)c1nsnc1[C@@H](C)c1ccccc1[Si](C)(C)C C17H27N2PSSi
C -4.0587 -0.6219 0.6556
C -3.0872 -0.5659 -0.5155
C -2.2218 0.6894 -0.4654
P -0.9695 0.7347 -1.8212
C -2.0325 1.2162 -3.2347
C -0.2144 2.3633 -1.4493
N -0.7387 3.5075 -1.8650
S 0.2393 4.7069 -1.3521
N 1.3597 3.8079 -0.5817
C 1.0042 2.5425 -0.7094
C 1.7998 1.4169 -0.1073
C 3.1742 1.8681 0.3765
C 1.0030 0.7647 1.0103
C 0.4325 1.6084 1.9700
C -0.3369 1.1061 3.0081
C -0.5471 -0.2658 3.0993
C 0.0367 -1.1068 2.1625
C 0.8261 -0.6265 1.1003
Si 1.5544 -2.0158 0.0404
C 0.1488 -3.0770 -0.5852
C 2.6375 -3.0235 1.1867
C 2.5951 -1.5311 -1.4354
H -4.7172 0.2472 0.6563
H -3.5148 -0.6282 1.6008
H -4.6801 -1.5154 0.6150
H -2.4425 -1.4474 -0.4988
H -3.6425 -0.6011 -1.4559
H -2.8398 1.5903 -0.5188
H -1.6776 0.7172 0.4812
H -1.4075 1.4465 -4.0958
H -2.6664 0.3686 -3.4928
H -2.6492 2.0823 -3.0017
H 1.9253 0.6819 -0.8986
H 3.0795 2.6052 1.1718
H 3.7438 2.3192 -0.4344
H 3.7251 1.0116 0.7645
H 0.5834 2.6782 1.8860
H -0.7762 1.7779 3.7322
H -1.1536 -0.6764 3.8947
H -0.1280 -2.1739 2.2607
H -0.5089 -3.4135 0.2171
H -0.4506 -2.5202 -1.3067
H 0.5432 -3.9627 -1.0872
H 2.0821 -3.3930 2.0493
H 3.4678 -2.4227 1.5617
H 3.0560 -3.8844 0.6621
H 2.0133 -1.0103 -2.1962
H 2.9714 -2.4545 -1.8827
H 3.4593 -0.9206 -1.1714

### CCC[P@@](C)c1nsnc1[C@H](C)c1ccccc1[Si](C)(C)C, C17H27N2PSSi

Rotational constants (GHz): 0.295, 0.176, 0.145

49
CCC[P@@](C)c1nsnc1[C@H](C)c1ccccc1[Si](C)(C)C C17H27N2PSSi
C 3.8092 -1.1504 -4.1320
C 3.0165 -0.6675 -2.9255
C 1.6479 -1.3339 -2.8377
P 0.6627 -0.7409 -1.4048
C -0.8178 -1.8186 -1.5724
C 1.5267 -1.6356 -0.0554
N 2.2855 -2.7009 -0.2717
S 2.8853 -3.1727 1.1691
N 2.1970 -2.0373 2.1140
C 1.4827 -1.2520 1.3278
C 0.6856 -0.0913 1.8542
C 1.0601 0.2692 3.2886
C -0.8002 -0.3835 1.7259
C -1.2538 -1.6265 2.1810
C -2.5908 -1.9832 2.0964
C -3.5023 -1.0877 1.5477
C -3.0576 0.1512 1.1091
C -1.7076 0.5425 1.1841
Si -1.4198 2.2990 0.5407
C 0.3278 2.9632 0.5772
C -2.0271 2.3628 -1.2255
C -2.4691 3.4243 1.6066
H 3.9742 -2.2263 -4.0784
H 3.2739 -0.9405 -5.0584
H 4.7817 -0.6631 -4.1876
H 3.5778 -0.8788 -2.0131
H 2.8887 0.4163 -2.9730
H 1.7527 -2.4196 -2.7873
H 1.0591 -1.0954 -3.7285
H -1.3875 -1.4835 -2.4397
H -1.4491 -1.7205 -0.6899
H -0.5346 -2.8622 -1.7071
H 0.9172 0.7493 1.2048
H 0.8342 -0.5544 3.9633
H 0.4908 1.1419 3.6069
H 2.1236 0.4894 3.3688
H -0.5396 -2.3273 2.5966
H -2.9170 -2.9522 2.4476
H -4.5475 -1.3506 1.4639
H -3.7858 0.8367 0.6906
H 0.7689 2.9548 1.5744
H 0.9864 2.4261 -0.1056
H 0.2872 4.0040 0.2464
H -1.9580 3.3795 -1.6171
H -3.0654 2.0414 -1.3128
H -1.4177 1.7147 -1.8569
H -2.4122 4.4542 1.2494
H -2.1246 3.4093 2.6419
H -3.5180 3.1264 1.6038

### CCC[P@@](COC)[C@H]1CC[C@@H](Cl)[C@@H](Cc2n[nH]c3ccccc23)C1, C19H28ClN2OP

Rotational constants (GHz): 0.235, 0.162, 0.117

52
CCC[P@@](COC)[C@H]1CC[C@@H](Cl)[C@@H](Cc2n[nH]c3ccccc23)C1 C19H28ClN2OP
C 2.5573 4.5940 1.2366
C 1.7756 3.3020 1.0350
C 1.1145 2.8352 2.3284
P 0.0319 1.3347 2.2982
C -1.1305 1.8683 0.9558
O -2.2636 1.0247 0.9673
C -3.0598 1.2194 -0.1810
C 1.0518 0.1469 1.3098
C 2.3480 -0.2477 2.0142
C 3.1426 -1.2348 1.1621
C 2.3267 -2.4581 0.7676
Cl 2.0529 -3.4794 2.2313
C 1.0031 -2.0645 0.1183
C 0.1776 -3.2777 -0.3179
C -1.1377 -2.8984 -0.9127
N -2.2573 -3.3805 -0.4070
N -3.2721 -2.8359 -1.1212
C -2.8281 -1.9898 -2.0859
C -3.5144 -1.2106 -3.0254
C -2.7485 -0.4312 -3.8676
C -1.3392 -0.4243 -3.7913
C -0.6704 -1.2003 -2.8663
C -1.4241 -1.9991 -1.9905
C 0.2214 -1.1010 1.0035
H 3.3332 4.4641 1.9916
H 3.0366 4.9188 0.3137
H 1.8987 5.3949 1.5734
H 2.4476 2.5260 0.6630
H 1.0195 3.4530 0.2618
H 1.8783 2.6551 3.0897
H 0.4860 3.6355 2.7316
H -0.6406 1.8209 -0.0267
H -1.4243 2.9123 1.1318
H -3.9181 0.5583 -0.0932
H -3.4062 2.2558 -0.2499
H -2.5060 0.9697 -1.0925
H 1.3059 0.6254 0.3554
H 2.1130 -0.7017 2.9798
H 2.9663 0.6301 2.2133
H 4.0479 -1.5531 1.6784
H 3.4508 -0.7424 0.2338
H 2.8994 -3.0980 0.0983
H 1.2978 -1.5118 -0.7829
H -0.0214 -3.9188 0.5398
H 0.7591 -3.8630 -1.0366
H -4.2150 -3.0752 -0.8833
H -4.5934 -1.2151 -3.0878
H -3.2373 0.1872 -4.6073
H -0.7787 0.1962 -4.4760
H 0.4099 -1.1932 -2.8280
H -0.7101 -0.8230 0.5111
H -0.0565 -1.5997 1.9363